Reaction energies, computed (isolated molecules, 298.15 K, ±0.03 eV)

reaction: type, ΔH (eV)
COc1ccc(CC(=O)C[SiH3])cc1 + O -> COc1ccc(CC(O)(O)C[SiH3])cc1: hydration of the carbonyl group, -0.214
COc1ccc(CC(=O)C[SiH3])cc1 + ClCl -> COc1ccc(CC(=O)C[SiH3])c(Cl)c1 + Cl: chlorination of the aromatic ring, -1.281
COc1ccc(CC(=O)C[SiH3])cc1 + NO -> COc1ccc(CC(C[SiH3])=NO)cc1 + O: oxime formation, -0.477
COc1ccc(CC(=O)C[SiH3])cc1 + ClCl -> COc1ccc(CC(=O)C([SiH3])Cl)cc1 + Cl: chlorination of a saturated carbon, -1.106
CP(C)(=O)CC(=O)CC(F)(F)F + [H][H] -> CP(C)(=O)CC(O)CC(F)(F)F: hydrogenation of the C=O bond, -0.808
CP(C)(=O)CC(=O)CC(F)(F)F + O -> CP(C)(=O)CC(O)(O)CC(F)(F)F: hydration of the carbonyl group, -0.409
CP(C)(=O)CC(=O)CC(F)(F)F + ClCl -> CP(C)(=O)C(Cl)C(=O)CC(F)(F)F + Cl: chlorination of a saturated carbon, -1.049
CP(C)(=O)CC(=O)CC(F)(F)F + C -> CC(=O)CP(C)(C)=O + CC(F)(F)F: exchange of groups with methane, -0.092
CP(C)(=O)CC(=O)CCN + CN -> CN=C(CCN)CP(C)(C)=O + O: imine formation with methylamine, -0.037
CP(C)(=O)CC(=O)CCN + [H][H] -> CP(C)(=O)CC(O)CCN: hydrogenation of the C=O bond, -0.640
CP(C)(=O)CC(=O)CCN + ClCl -> CP(C)(=O)CC(=O)C(Cl)CN + Cl: chlorination of a saturated carbon, -1.203
CP(C)(=O)CC(=O)CCN + C#N -> CP(C)(=O)CC(O)(C#N)CCN: addition of hydrogen cyanide to the carbonyl group, -0.525